**Computed reaction enthalpies from bond strengths (isolated molecules, 298.15 K, bond dissociation enthalpies in kJ/mol, ±1.9 kJ/mol)**

OC1CC(Cl)CO1 + Cl -> OC1CC(Cl)(Cl)CO1 + [H][H]: ΔH 72.6 kJ/mol
  broken: C-H in OC1CC(Cl)CO1 403.7, Cl-H in Cl 431.1
  formed: C-Cl in OC1CC(Cl)(Cl)CO1 326.8, H-H in [H][H] 435.4